# Geometry and vibrations of NNc1cccnc1NO, C5H8N4O (computed, gas phase, Å, at the energy minimum)

18
NNc1cccnc1NO C5H8N4O
H -2.964 0.347 1.082
H 2.384 -0.246 -0.019
H -0.458 -0.040 -2.267
C 0.009 0.599 2.229
N -2.118 0.032 -0.572
C -0.965 0.120 0.220
C 1.406 -0.038 0.389
H 1.968 -1.366 -2.266
C 1.265 0.339 1.733
H -2.181 -0.883 -1.007
C 0.280 -0.137 -0.402
H 2.056 0.269 -2.182
H -0.142 0.904 3.255
N -1.104 0.481 1.476
N 0.263 -0.517 -1.744
N 1.472 -0.510 -2.471
H 2.132 0.432 2.369
O -3.302 0.214 0.176

Frequencies (harmonic, cm-1): 98, 136, 186, 233, 272, 283, 375, 394, 432, 489, 513, 580, 598, 627, 728, 732, 792, 800, 876, 920, 931, 947, 972, 1057, 1091, 1122, 1174, 1242, 1281, 1324, 1332, 1377, 1418, 1471, 1490, 1523, 1551, 1640, 1654, 1689, 3196, 3203, 3220, 3446, 3478, 3549, 3554, 3568
Zero-point energy: 90.9 kcal/mol
Entropy at 298.15 K (vibrations below 60 cm^-1 counted as 60): 383.1 J/(mol K)
Rotational constants (GHz): 1.783, 1.280, 0.751